# Conformers of C[Si](C)(C)c1cc(CO[C@]23CCC[C@H]2C[C@@H](O)CC3)nnn1, calculated (gas phase, atoms numbered as in the SMILES, hydrogens last, machine-learned potential, ±0.004 eV)

| conformer | shape | relative energy (eV) |
| --- | --- | --- |
| 1 | C1-Si2-C5-C6 120°; C6-C7-C8-O9 -1°; C7-C8-O9-C10 165°; C8-O9-C10-C11 161°; C15-C16-O17-H45 179°; O9 on C10 equatorial; C11 on C10 axial; C13 on C14 equatorial; O17 on C16 equatorial | 0.000 |
| 2 | C1-Si2-C5-C6 -2°; C6-C7-C8-O9 -9°; C7-C8-O9-C10 154°; C8-O9-C10-C11 -74°; C15-C16-O17-H45 61°; O9 on C10 equatorial; C11 on C10 axial; C13 on C14 equatorial; O17 on C16 equatorial | 0.000 |
| 3 | C1-Si2-C5-C6 -122°; C6-C7-C8-O9 -5°; C7-C8-O9-C10 169°; C8-O9-C10-C11 -65°; C15-C16-O17-H45 -58°; O9 on C10 axial; C11 on C10 equatorial; C13 on C14 axial; O17 on C16 axial | 0.007 |
| 4 | C1-Si2-C5-C6 -2°; C6-C7-C8-O9 4°; C7-C8-O9-C10 -176°; C8-O9-C10-C11 -64°; C15-C16-O17-H45 62°; O9 on C10 equatorial; C11 on C10 axial; C13 on C14 equatorial; O17 on C16 equatorial | 0.011 |
| 5 | C1-Si2-C5-C6 -69°; C6-C7-C8-O9 -13°; C7-C8-O9-C10 -94°; C8-O9-C10-C11 47°; C15-C16-O17-H45 -60°; O9 on C10 axial; C11 on C10 equatorial; C13 on C14 axial; O17 on C16 axial | 0.087 |